**Isomers of C9H18N2O2S, computed (isolated molecules, 298.15 K, ±0.2 kcal/mol)**

isomer: relative enthalpy (kcal/mol)
CN(C)[C@@H]1CS[C@H](C(=O)O)C[C@H]1CN: 0.0
CN(C)[C@@H]1CS[C@H](C(=O)O)C[C@@H]1CN: 5.6
CN(C)[C@@H]1CS[C@@H](C(=O)O)C[C@H]1CN: 1.2
CN(C)[C@@H]1CS[C@@H](C(=O)O)C[C@@H]1CN: 4.0